# Conformers of CC[C@H]1CCC[C@@H]2CCC[C@@]21C(=O)c1cnc2c(c1)CCN2, calculated (isolated molecules, atoms numbered as in the SMILES, hydrogens last, ±0.4 kJ/mol)

conformer: shape, ΔE (kJ/mol)
1: C1-C2-C3-C4 53°; C10-C11-C12-O13 119°; C11-C12-C14-C15 -4°; C2 on C3 axial; C8 on C7 equatorial; C10 on C11 axial; C12 on C11 equatorial, 0.00
2: C1-C2-C3-C4 58°; C10-C11-C12-O13 127°; C11-C12-C14-C15 -7°, 11.76
3: C1-C2-C3-C4 62°; C10-C11-C12-O13 -49°; C11-C12-C14-C15 41°; C2 on C3 axial; C8 on C7 equatorial; C10 on C11 axial; C12 on C11 equatorial, 12.03
4: C1-C2-C3-C4 68°; C10-C11-C12-O13 -135°; C11-C12-C14-C15 18°, 16.48
5: C1-C2-C3-C4 65°; C10-C11-C12-O13 -127°; C11-C12-C14-C15 7°, 17.05